## Dissociation curves (computed, isolated molecules, molecules kept rigid in the shapes that they have in contact, zero with the same shapes far apart, from a machine-learned potential, ±0.4 kJ/mol)

### O=C=NCCl and hydrogen cyanide, C#N, C···C

{"distance_angstrom": 2.82, "interaction_energy_kj_per_mol": -9.9}
{"distance_angstrom": 3.02, "interaction_energy_kj_per_mol": -17.7}
{"distance_angstrom": 3.22, "interaction_energy_kj_per_mol": -19.4}
{"distance_angstrom": 3.42, "interaction_energy_kj_per_mol": -18.4}
{"distance_angstrom": 3.62, "interaction_energy_kj_per_mol": -16.4}
{"distance_angstrom": 3.92, "interaction_energy_kj_per_mol": -13.0}
{"distance_angstrom": 4.22, "interaction_energy_kj_per_mol": -10.1}
{"distance_angstrom": 4.72, "interaction_energy_kj_per_mol": -6.7}
{"distance_angstrom": 5.22, "interaction_energy_kj_per_mol": -4.6}
{"distance_angstrom": 6.22, "interaction_energy_kj_per_mol": -2.4}
{"distance_angstrom": 7.22, "interaction_energy_kj_per_mol": -1.4}
{"distance_angstrom": 9.22, "interaction_energy_kj_per_mol": -0.6}

### ClCC(Cl)Cl and acetylene, C#C, Cl···C

{"distance_angstrom": 3.24, "interaction_energy_kj_per_mol": -8.8}
{"distance_angstrom": 3.44, "interaction_energy_kj_per_mol": -14.2}
{"distance_angstrom": 3.64, "interaction_energy_kj_per_mol": -15.5}
{"distance_angstrom": 3.84, "interaction_energy_kj_per_mol": -14.7}
{"distance_angstrom": 4.04, "interaction_energy_kj_per_mol": -13.1}
{"distance_angstrom": 4.34, "interaction_energy_kj_per_mol": -10.2}
{"distance_angstrom": 4.64, "interaction_energy_kj_per_mol": -7.7}
{"distance_angstrom": 5.14, "interaction_energy_kj_per_mol": -4.6}
{"distance_angstrom": 5.64, "interaction_energy_kj_per_mol": -2.8}
{"distance_angstrom": 6.64, "interaction_energy_kj_per_mol": -1.1}
{"distance_angstrom": 7.64, "interaction_energy_kj_per_mol": -0.5}
{"distance_angstrom": 9.64, "interaction_energy_kj_per_mol": -0.1}

### acetonitrile, CC#N and hydroxylamine, NO, C···O

{"distance_angstrom": 2.70, "interaction_energy_kj_per_mol": -10.2}
{"distance_angstrom": 2.90, "interaction_energy_kj_per_mol": -18.9}
{"distance_angstrom": 3.10, "interaction_energy_kj_per_mol": -20.9}
{"distance_angstrom": 3.30, "interaction_energy_kj_per_mol": -19.8}
{"distance_angstrom": 3.50, "interaction_energy_kj_per_mol": -17.5}
{"distance_angstrom": 3.80, "interaction_energy_kj_per_mol": -13.8}
{"distance_angstrom": 4.10, "interaction_energy_kj_per_mol": -10.5}
{"distance_angstrom": 4.60, "interaction_energy_kj_per_mol": -6.8}
{"distance_angstrom": 5.10, "interaction_energy_kj_per_mol": -4.4}
{"distance_angstrom": 6.10, "interaction_energy_kj_per_mol": -2.1}
{"distance_angstrom": 7.10, "interaction_energy_kj_per_mol": -1.2}
{"distance_angstrom": 9.10, "interaction_energy_kj_per_mol": -0.5}